Calculated conformers of NC(=O)[C@H]1[C@H](CO)CC[C@H]1/N=C\c1ccccc1 (gas phase, atoms numbered as in the SMILES, hydrogens last, from a machine-learned potential, ±0.1 kcal/mol)

conformer: shape, ΔE (kcal/mol)
- 1: H19-N1-C2-O3 168°; N1-C2-C4-C5 -112°; C4-C5-C6-O7 65°; C5-C6-O7-H25 -15°; C9-C10-N11-C12 -129°; hydrogen bond N1-H···N11 1.95 Å; hydrogen bond O7-H···O3 1.91 Å, 0.00
- 2: H19-N1-C2-O3 -172°; N1-C2-C4-C5 -90°; C4-C5-C6-O7 -45°; C5-C6-O7-H25 76°; C9-C10-N11-C12 -96°; hydrogen bond N1-H···N11 2.04 Å; hydrogen bond O7-H···O3 2.12 Å, 0.06
- 3: H19-N1-C2-O3 -4°; N1-C2-C4-C5 -164°; C4-C5-C6-O7 53°; C5-C6-O7-H25 22°; C9-C10-N11-C12 -122°; hydrogen bond O7-H···O3 1.94 Å, 1.15
- 4: H19-N1-C2-O3 177°; N1-C2-C4-C5 -85°; C4-C5-C6-O7 -43°; C5-C6-O7-H25 77°; C9-C10-N11-C12 -128°; hydrogen bond N1-H···N11 2.09 Å; hydrogen bond O7-H···O3 2.20 Å, 1.91